Bond dissociation enthalpy by substituent (calculated, gas phase, 298.15 K, from a machine-learned potential, ±2 kJ/mol)

{"substituent": "methylthio", "molecule": "COC(CO)CSC", "product": "CO[CH]CSC + [CH2]O", "bond_dissociation_enthalpy_kj_per_mol": 343}
{"substituent": "cyanomethyl", "molecule": "COC(CO)CCC#N", "product": "CO[CH]CCC#N + [CH2]O", "bond_dissociation_enthalpy_kj_per_mol": 346}
{"substituent": "trifluoromethoxy", "molecule": "COC(CO)COC(F)(F)F", "product": "CO[CH]COC(F)(F)F + [CH2]O", "bond_dissociation_enthalpy_kj_per_mol": 347}
{"substituent": "acetyl", "molecule": "COC(CO)CC(C)=O", "product": "CO[CH]CC(C)=O + [CH2]O", "bond_dissociation_enthalpy_kj_per_mol": 350}
{"substituent": "cyclobutyl", "molecule": "COC(CO)CC1CCC1", "product": "CO[CH]CC1CCC1 + [CH2]O", "bond_dissociation_enthalpy_kj_per_mol": 351}
{"substituent": "hydroxy", "molecule": "COC(CO)CO", "product": "CO[CH]CO + [CH2]O", "bond_dissociation_enthalpy_kj_per_mol": 352}
{"substituent": "H", "molecule": "COC(C)CO", "product": "C[CH]OC + [CH2]O", "bond_dissociation_enthalpy_kj_per_mol": 353}
{"substituent": "4-methoxyphenyl", "molecule": "COc1ccc(CC(CO)OC)cc1", "product": "CO[CH]Cc1ccc(OC)cc1 + [CH2]O", "bond_dissociation_enthalpy_kj_per_mol": 354}